Conformers, calculated (gas phase, atoms numbered as in the SMILES, hydrogens last, from a machine-learned potential, ±0.4 kJ/mol)

C[Si](C)(C)O/C=C\C#N:

{"conformer": "1", "shape": "C1-Si2-O5-C6 -180°; Si2-O5-C6-C7 180°", "relative_energy_kj_per_mol": 0.00}
{"conformer": "2", "shape": "C1-Si2-O5-C6 41°; Si2-O5-C6-C7 164°", "relative_energy_kj_per_mol": 0.30}

C[Si](C)(C)O/C=C\C(F)F:

{"conformer": "1", "shape": "C1-Si2-O5-C6 -62°; Si2-O5-C6-C7 180°; C6-C7-C8-F9 120°", "relative_energy_kj_per_mol": 0.00}
{"conformer": "2", "shape": "C1-Si2-O5-C6 -62°; Si2-O5-C6-C7 174°; C6-C7-C8-F9 124°", "relative_energy_kj_per_mol": 0.04}
{"conformer": "3", "shape": "C1-Si2-O5-C6 64°; Si2-O5-C6-C7 -170°; C6-C7-C8-F9 122°", "relative_energy_kj_per_mol": 0.13}

C[Si](C)(C)O/C=C\C1CC1:

{"conformer": "1", "shape": "C1-Si2-O5-C6 -63°; Si2-O5-C6-C7 165°; C6-C7-C8-C9 146°", "relative_energy_kj_per_mol": 0.00}
{"conformer": "2", "shape": "C1-Si2-O5-C6 67°; Si2-O5-C6-C7 -100°; C6-C7-C8-C9 138°", "relative_energy_kj_per_mol": 0.00}
{"conformer": "3", "shape": "C1-Si2-O5-C6 59°; Si2-O5-C6-C7 174°; C6-C7-C8-C9 147°", "relative_energy_kj_per_mol": 0.03}
{"conformer": "4", "shape": "C1-Si2-O5-C6 -61°; Si2-O5-C6-C7 -179°; C6-C7-C8-C9 36°", "relative_energy_kj_per_mol": 6.30}
{"conformer": "5", "shape": "C1-Si2-O5-C6 58°; Si2-O5-C6-C7 178°; C6-C7-C8-C9 -45°", "relative_energy_kj_per_mol": 7.61}

C[Si](C)(C)O/C=C\C1CCC1:

{"conformer": "1", "shape": "C1-Si2-O5-C6 -63°; Si2-O5-C6-C7 168°; C6-C7-C8-C9 131°", "relative_energy_kj_per_mol": 0.00}
{"conformer": "2", "shape": "C1-Si2-O5-C6 -63°; Si2-O5-C6-C7 162°; C6-C7-C8-C9 -126°", "relative_energy_kj_per_mol": 0.05}
{"conformer": "3", "shape": "C1-Si2-O5-C6 -72°; Si2-O5-C6-C7 137°; C6-C7-C8-C9 129°", "relative_energy_kj_per_mol": 0.50}
{"conformer": "4", "shape": "C1-Si2-O5-C6 62°; Si2-O5-C6-C7 180°; C6-C7-C8-C9 -53°", "relative_energy_kj_per_mol": 5.17}

C[Si](C)(C)O/C=C\CC(=O)O:

{"conformer": "1", "shape": "C1-Si2-O5-C6 -60°; Si2-O5-C6-C7 173°; C6-C7-C8-C9 -138°; C7-C8-C9-O10 -7°; C8-C9-O11-H25 179°", "relative_energy_kj_per_mol": 0.00}
{"conformer": "2", "shape": "C1-Si2-O5-C6 57°; Si2-O5-C6-C7 171°; C6-C7-C8-C9 142°; C7-C8-C9-O10 7°; C8-C9-O11-H25 -179°", "relative_energy_kj_per_mol": 0.17}
{"conformer": "3", "shape": "C1-Si2-O5-C6 59°; Si2-O5-C6-C7 -172°; C6-C7-C8-C9 -78°; C7-C8-C9-O10 -118°; C8-C9-O11-H25 -3°", "relative_energy_kj_per_mol": 2.08}
{"conformer": "4", "shape": "C1-Si2-O5-C6 61°; Si2-O5-C6-C7 165°; C6-C7-C8-C9 -114°; C7-C8-C9-O10 115°; C8-C9-O11-H25 179°", "relative_energy_kj_per_mol": 2.13}
{"conformer": "5", "shape": "C1-Si2-O5-C6 178°; Si2-O5-C6-C7 180°; C6-C7-C8-C9 -121°; C7-C8-C9-O10 -84°; C8-C9-O11-H25 -177°", "relative_energy_kj_per_mol": 2.94}

C[Si](C)(C)O/C=C/CCO:

{"conformer": "1", "shape": "C1-Si2-O5-C6 62°; Si2-O5-C6-C7 176°; C6-C7-C8-C9 -108°; C7-C8-C9-O10 62°; C8-C9-O10-H26 -49°", "relative_energy_kj_per_mol": 0.00}
{"conformer": "2", "shape": "C1-Si2-O5-C6 57°; Si2-O5-C6-C7 165°; C6-C7-C8-C9 108°; C7-C8-C9-O10 -62°; C8-C9-O10-H26 49°", "relative_energy_kj_per_mol": 0.06}
{"conformer": "3", "shape": "C1-Si2-O5-C6 180°; Si2-O5-C6-C7 -150°; C6-C7-C8-C9 -107°; C7-C8-C9-O10 62°; C8-C9-O10-H26 -49°", "relative_energy_kj_per_mol": 0.31}
{"conformer": "4", "shape": "C1-Si2-O5-C6 -63°; Si2-O5-C6-C7 0°; C6-C7-C8-C9 -110°; C7-C8-C9-O10 62°; C8-C9-O10-H26 -47°", "relative_energy_kj_per_mol": 0.48}
{"conformer": "5", "shape": "C1-Si2-O5-C6 -62°; Si2-O5-C6-C7 0°; C6-C7-C8-C9 -115°; C7-C8-C9-O10 -176°; C8-C9-O10-H26 -178°", "relative_energy_kj_per_mol": 7.16}